# Computed conformers (isolated molecules, atoms numbered as in the SMILES, hydrogens last, ±0.4 kJ/mol)

## Nc1ccc(/C=C/C=N\Cl)cc1

conformer: shape | energy above the lowest (kJ/mol)
1: H13-N1-C2-C3 -158°; C4-C5-C6-C7 179°; C6-C7-C8-N9 180° | 0.00
2: H13-N1-C2-C3 24°; C4-C5-C6-C7 175°; C6-C7-C8-N9 -16° | 21.70

## Nc1ccc(/C=C\C=N\Cl)cc1

1: H13-N1-C2-C3 157°; C4-C5-C6-C7 -90°; C6-C7-C8-N9 180° | 0.00
2: H13-N1-C2-C3 158°; C4-C5-C6-C7 5°; C6-C7-C8-N9 -9° | 7.54

## Nc1ccc(/C=C\C=N\OC(F)(F)F)cc1

1: H17-N1-C2-C3 158°; C4-C5-C6-C7 -144°; C6-C7-C8-N9 -173°; C8-N9-O10-C11 -179°; N9-O10-C11-F12 -60° | 0.00
2: H17-N1-C2-C3 26°; C4-C5-C6-C7 144°; C6-C7-C8-N9 173°; C8-N9-O10-C11 180°; N9-O10-C11-F12 61° | 0.01
3: H17-N1-C2-C3 -156°; C4-C5-C6-C7 -35°; C6-C7-C8-N9 171°; C8-N9-O10-C11 176°; N9-O10-C11-F12 -61° | 0.21
4: H17-N1-C2-C3 26°; C4-C5-C6-C7 -90°; C6-C7-C8-N9 -180°; C8-N9-O10-C11 -180°; N9-O10-C11-F12 -180° | 8.94

## Nc1ccc(/N=C/C=C/C(=O)O)cc1

1: H15-N1-C2-C3 158°; C4-C5-N6-C7 -33°; N6-C7-C8-C9 -5°; C8-C9-C10-O11 179°; C9-C10-O12-H22 180° | 0.00
2: H15-N1-C2-C3 -28°; C4-C5-N6-C7 -90°; N6-C7-C8-C9 -180°; C8-C9-C10-O11 -1°; C9-C10-O12-H22 -180° | 0.81
3: H15-N1-C2-C3 -155°; C4-C5-N6-C7 -91°; N6-C7-C8-C9 0°; C8-C9-C10-O11 -180°; C9-C10-O12-H22 -180° | 11.28
4: H15-N1-C2-C3 -156°; C4-C5-N6-C7 -33°; N6-C7-C8-C9 -180°; C8-C9-C10-O11 0°; C9-C10-O12-H22 -1° | 12.74
5: H15-N1-C2-C3 -25°; C4-C5-N6-C7 -31°; N6-C7-C8-C9 -179°; C8-C9-C10-O11 167°; C9-C10-O12-H22 -5° | 12.84

## Nc1ccc(/N=C/C=C\C(=O)O)cc1

1: H15-N1-C2-C3 -25°; C4-C5-N6-C7 -156°; N6-C7-C8-C9 177°; C8-C9-C10-O11 -3°; C9-C10-O12-H22 180° | 0.00
2: H15-N1-C2-C3 27°; C4-C5-N6-C7 -27°; N6-C7-C8-C9 -178°; C8-C9-C10-O11 2°; C9-C10-O12-H22 -180° | 0.02
3: H15-N1-C2-C3 156°; C4-C5-N6-C7 31°; N6-C7-C8-C9 179°; C8-C9-C10-O11 179°; C9-C10-O12-H22 180° | 6.22
4: H15-N1-C2-C3 25°; C4-C5-N6-C7 28°; N6-C7-C8-C9 0°; C8-C9-C10-O11 179°; C9-C10-O12-H22 0°; hydrogen bond O12-H···N6 1.65 Å | 6.25

## Nc1ccc(/N=C/C=C\CCO)cc1

1: H15-N1-C2-C3 156°; C4-C5-N6-C7 -147°; N6-C7-C8-C9 30°; C8-C9-C10-C11 -98°; C9-C10-C11-O12 61°; hydrogen bond O12-H···N6 1.91 Å | 0.00
2: H15-N1-C2-C3 -155°; C4-C5-N6-C7 -35°; N6-C7-C8-C9 -176°; C8-C9-C10-C11 93°; C9-C10-C11-O12 -64° | 2.03
3: H15-N1-C2-C3 -156°; C4-C5-N6-C7 34°; N6-C7-C8-C9 177°; C8-C9-C10-C11 -93°; C9-C10-C11-O12 64° | 2.32
4: H15-N1-C2-C3 156°; C4-C5-N6-C7 147°; N6-C7-C8-C9 -177°; C8-C9-C10-C11 91°; C9-C10-C11-O12 -71° | 8.74
5: H15-N1-C2-C3 27°; C4-C5-N6-C7 -144°; N6-C7-C8-C9 -180°; C8-C9-C10-C11 -89°; C9-C10-C11-O12 -60° | 10.41